# Computed deprotonation enthalpies of C#Cc1cccc(P(C)(C)=O)c1 (isolated molecules, 298.15 K, ±2 kJ/mol)

| ion formed | atom | deprotonation enthalpy (kJ/mol) |
| --- | --- | --- |
| [C-]#Cc1cccc(P(C)(C)=O)c1 | C | 1526.1 |